Heats of reaction (calculated, isolated molecules, 298.15 K, from a machine-learned potential, ±3 kJ/mol)

reaction: type | ΔH (kJ/mol) | Gibbs energy of reaction (kJ/mol)
CC(C)C1CC1C=CCCl + 1,3-butadiene, C=CC=C = CC(C)C1CC1C1CC=CCC1CCl: Diels-Alder reaction with 1,3-butadiene | -170.0 | -104.5
CC(C)C1CC1C=CCCl + hydrogen chloride, Cl = CC(C)C1CC1C(Cl)CCCl: addition of hydrogen chloride to the C=C bond | -73.0 | -26.3
NCc1ncc[nH]1 + nitric acid, O[N+](=O)[O-] = NCc1nc([N+](=O)[O-])c[nH]1 + water, O: nitration of the aromatic ring with nitric acid | -122.4 | -117.2
NCc1ncc[nH]1 + chlorine, ClCl = NCc1nc(Cl)c[nH]1 + hydrogen chloride, Cl: chlorination of the aromatic ring | -117.8 | -115.9
Fc1ncc(NC2CCCC2Cl)nn1 + chlorine, ClCl = Fc1ncc(NC2C(Cl)CCC2Cl)nn1 + hydrogen chloride, Cl: chlorination of a saturated carbon | -122.4 | -117.6
Fc1ncc(NC2CCCC2Cl)nn1 = Fc1ncc(NC2C=CCC2)nn1 + hydrogen chloride, Cl: loss of hydrogen chloride | 65.5 | 18.6
NC=CC(=O)OCC1CC1 + bromine, BrBr = NC(Br)C(Br)C(=O)OCC1CC1: addition of bromine to the C=C bond | -72.3 | -21.5
NC=CC(=O)OCC1CC1 + hydrogen chloride, Cl = NC(Cl)CC(=O)OCC1CC1: addition of hydrogen chloride to the C=C bond | -29.2 | 17.7
C=CC(OCC=CCCl)C1CCC1 + 1,3-butadiene, C=CC=C = ClCC=CCOC(C1CC=CCC1)C1CCC1: Diels-Alder reaction with 1,3-butadiene | -157.0 | -92.9
C=CC(OCC=CCCl)C1CCC1 + hydrogen, [H][H] = CCC(OCC=CCCl)C1CCC1: hydrogenation of the C=C bond | -118.3 | -84.6
CC(C)(C)c1ccc(O[N+](=O)[O-])cc1 + chlorine, ClCl = CC(C)(C)c1ccc(O[N+](=O)[O-])c(Cl)c1 + hydrogen chloride, Cl: chlorination of the aromatic ring | -118.3 | -114.7
CC(C)(C)c1ccc(O[N+](=O)[O-])cc1 + nitric acid, O[N+](=O)[O-] = CC(C)(C)c1ccc(O[N+](=O)[O-])c([N+](=O)[O-])c1 + water, O: nitration of the aromatic ring with nitric acid | -107.2 | -98.5